**Calculated enthalpies of homolysis (gas phase, 298.15 K, some bonds left out, ±2 kJ/mol)**

NC(CCc1ccccc1)CC1CC1:

| bond | radicals formed | enthalpy of homolysis (kJ/mol) |
| --- | --- | --- |
| C-C | [CH2]C(N)CC1CC1 + [CH2]c1ccccc1 (benzyl radical) | 328 |
| C-C | N[CH]CCc1ccccc1 + [CH2]C1CC1 | 335 |
| C-C | N[CH]CC1CC1 + [CH2]Cc1ccccc1 | 349 |
| C-N | [NH2] (amino radical) + [CH](CCc1ccccc1)CC1CC1 | 359 |
| C-H | NC(C[CH]c1ccccc1)CC1CC1 + [H] (hydrogen atom) | 368 |
| C-H | N[C](CCc1ccccc1)CC1CC1 + [H] (hydrogen atom) | 383 |
| C-H | NC([CH]C1CC1)CCc1ccccc1 + [H] (hydrogen atom) | 406 |
| C-C | [CH2]C(N)CCc1ccccc1 + [CH]1CC1 | 414 |
| C-H | NC([CH]Cc1ccccc1)CC1CC1 + [H] (hydrogen atom) | 417 |
| N-H | [NH]C(CCc1ccccc1)CC1CC1 + [H] (hydrogen atom) | 418 |
| C-C | [CH2]CC(N)CC1CC1 + [c]1ccccc1 (phenyl radical) | 431 |
| C-H | NC(CCc1ccccc1)C[C]1CC1 + [H] (hydrogen atom) | 442 |
| C-H | NC(CCc1ccccc1)CC1[CH]C1 + [H] (hydrogen atom) | 454 |
| C-H | NC(CCc1c[c]ccc1)CC1CC1 + [H] (hydrogen atom) | 470 |
| C-H | NC(CCc1[c]cccc1)CC1CC1 + [H] (hydrogen atom) | 470 |
| C-H | NC(CCc1cc[c]cc1)CC1CC1 + [H] (hydrogen atom) | 472 |

FC(F)(F)c1cc(S)ccn1:

| bond | radicals formed | enthalpy of homolysis (kJ/mol) |
| --- | --- | --- |
| S-H | FC(F)(F)c1cc([S])ccn1 + [H] (hydrogen atom) | 355 |
| C-S | FC(F)(F)c1c[c]ccn1 + [SH] (sulfanyl radical) | 369 |
| C-C | F[C](F)F + Sc1c[c]ncc1 | 435 |
| C-H | FC(F)(F)c1cc(S)c[c]n1 + [H] (hydrogen atom) | 453 |
| C-H | FC(F)(F)c1cc(S)[c]cn1 + [H] (hydrogen atom) | 477 |
| C-H | FC(F)(F)c1[c]c(S)ccn1 + [H] (hydrogen atom) | 479 |
| C-F | [F] (fluorine atom) + F[C](F)c1cc(S)ccn1 | 498 |

O=NC(Cc1ccc(F)cc1)C1CCC1:

| bond | radicals formed | enthalpy of homolysis (kJ/mol) |
| --- | --- | --- |
| C-N | [N]=O + Fc1ccc(C[CH]C2CCC2)cc1 | 167 |
| C-C | O=N[CH]C1CCC1 + [CH2]c1ccc(F)cc1 | 201 |
| C-C | O=N[CH]Cc1ccc(F)cc1 + [CH]1CCC1 | 257 |
| C-H | O=N[C](Cc1ccc(F)cc1)C1CCC1 + [H] (hydrogen atom) | 284 |
| C-H | O=NC([CH]c1ccc(F)cc1)C1CCC1 + [H] (hydrogen atom) | 365 |
| C-H | O=NC(Cc1ccc(F)cc1)C1[CH]CC1 + [H] (hydrogen atom) | 420 |
| C-H | O=NC(Cc1ccc(F)cc1)C1C[CH]C1 + [H] (hydrogen atom) | 421 |
| C-H | O=NC(Cc1[c]cc(F)cc1)C1CCC1 + [H] (hydrogen atom) | 472 |
| C-H | O=NC(Cc1c[c]c(F)cc1)C1CCC1 + [H] (hydrogen atom) | 481 |
| C-F | O=NC(Cc1cc[c]cc1)C1CCC1 + [F] (fluorine atom) | 529 |